Tautomeric equilibria, calculated (gas phase, 298.15 K, from a machine-learned potential, ±2 kJ/mol):

tautomer A: tautomer B; ΔH (A to B) (kJ/mol); ΔG (A to B) (kJ/mol); B at equilibrium (%)
OC(=NCBr)NCCc1ccccc1: O=C(NCBr)NCCc1ccccc1; -60; -59; >99
OC(=NCCc1ccccc1)NCBr: O=C(NCBr)NCCc1ccccc1; -61; -62; >99
OC(=NCC1CC1)NCC1CC1: O=C(NCC1CC1)NCC1CC1; -72; -75; >99
OCCNC(O)=NCCc1ccccc1: O=C(NCCO)NCCc1ccccc1; -73; -74; >99
OCCN=C(O)NCCc1ccccc1: O=C(NCCO)NCCc1ccccc1; -58; -63; >99
[O-][N+](O)=CN=C(O)NCCO: O=C(NCCO)NC[N+](=O)[O-]; -81; -78; >99
O=[N+]([O-])CNC(O)=NCCO: O=C(NCCO)NC[N+](=O)[O-]; -59; -58; >99
[O-][N+](O)=CNC(O)=NCCO: O=C(NCCO)NC[N+](=O)[O-]; -113; -109; >99
O=C(NC=[N+]([O-])O)NCCO: O=C(NCCO)NC[N+](=O)[O-]; -61; -54; >99
OC(=NCC(F)(F)F)NCCc1ccccc1: O=C(NCCc1ccccc1)NCC(F)(F)F; -73; -74; >99
OC(=NCCc1ccccc1)NCC(F)(F)F: O=C(NCCc1ccccc1)NCC(F)(F)F; -79; -77; >99
OC(=NCC1CC1)NCCl: O=C(NCCl)NCC1CC1; -70; -70; >99
OC(=NCCl)NCC1CC1: O=C(NCCl)NCC1CC1; -59; -59; >99
OC(=NCS)NCF: O=C(NCF)NCS; -66; -67; >99
OC(=NCF)NCS: O=C(NCF)NCS; -61; -61; >99
OCNC(O)=NCC(F)(F)F: O=C(NCO)NCC(F)(F)F; -69; -70; >99
OCN=C(O)NCC(F)(F)F: O=C(NCO)NCC(F)(F)F; -65; -66; >99
OCN=C(O)NCC1CC1: O=C(NCO)NCC1CC1; -68; -68; >99
OCNC(O)=NCC1CC1: O=C(NCO)NCC1CC1; -73; -73; >99
OC(=NCBr)NCS: O=C(NCS)NCBr; -58; -57; >99
OC(=NCS)NCBr: O=C(NCS)NCBr; -65; -65; >99
OC(=NCC(F)(F)F)NCS: O=C(NCS)NCC(F)(F)F; -68; -69; >99
OC(=NCS)NCC(F)(F)F: O=C(NCS)NCC(F)(F)F; -63; -64; >99
OC(=NCS)NCCl: O=C(NCS)NCCl; -61; -61; >99
OC(=NCCl)NCS: O=C(NCS)NCCl; -59; -59; >99